# Bond dissociation enthalpies of O=CN1CCC(CO)C1, calculated (gas phase, 298.15 K, ±2 kJ/mol)

bond  radicals formed                              bond dissociation enthalpy (kJ/mol)
C-C   O=CN1C[CH]CC1 + [CH2]O                       358.6
C-H   O=CN1[CH]C(CO)CC1 + hydrogen atom ([H])      381.9
C-H   O=CN1[CH]CC(CO)C1 + hydrogen atom ([H])      382.9
C-N   formyl radical ([CH]=O) + OCC1CC[N]C1        387.0
C-H   O=[C]N1CCC(CO)C1 + hydrogen atom ([H])       393.9
C-O   [CH2]C1CCN(C=O)C1 + hydroxyl radical ([OH])  394.8
C-H   O=CN1CCC([CH]O)C1 + hydrogen atom ([H])      398.8
C-H   O=CN1CC[C](CO)C1 + hydrogen atom ([H])       411.5
C-H   O=CN1C[CH]C(CO)C1 + hydrogen atom ([H])      414.4
O-H   [O]CC1CCN(C=O)C1 + hydrogen atom ([H])       440.9